## Calculated electron affinities of radicals (gas phase, 298.15 K, machine-learned potential, ±2 kJ/mol)

radical,anion,electron affinity (kJ/mol)
COOC=CCC[NH],COOC=CCC[NH-],96.4
[CH2]C(=O)NC=CCO,[CH2-]C(=O)NC=CCO,197.8
CC(=O)[N]C=CCO,CC(=O)[N-]C=CCO,275.2
C=CCC=COCC(=C)B([O])O,C=CCC=COCC(=C)B([O-])O,293.4
COC(=O)[CH]C=COP(=O)(OC)OC,COC(=O)[CH-]C=COP(=O)(OC)OC,181.9
[O]CC1CN(Cc2ccccc2)CCO1,[O-]CC1CN(Cc2ccccc2)CCO1,205.3
C=C(C)[C]1CCC(c2ccco2)C1=O,C=C(C)[C-]1CCC(c2ccco2)C1=O,198.8
C=C(C)C1CC[C](c2ccco2)C1=O,C=C(C)C1CC[C-](c2ccco2)C1=O,185.4